# Calculated geometry (isolated molecules, Å, at the energy minimum)

28
C8H17NO2
H 2.4836 -2.4337 -0.1894
N 0.7159 1.7019 0.8695
C 1.7797 -1.6646 -0.5053
H 0.1450 2.9148 -0.7319
H -2.6208 -0.3268 -2.3311
C 0.3552 1.4547 2.2587
H -0.0248 3.6478 0.8657
H -2.9520 0.1057 -0.6377
O -1.8925 -1.6574 -0.9199
O -0.5332 -0.1032 0.0316
H 0.4261 2.3948 2.8029
H -1.2065 2.4428 0.3177
C 0.3716 -2.2423 -0.6044
H 1.5850 -0.8435 1.4708
H -3.8119 -1.2559 -1.3939
H 1.0487 0.7537 2.7146
C 0.7565 0.5300 0.0506
H 0.9791 0.8658 -0.9719
H -0.3863 -0.7010 -1.9186
H -0.6630 1.0645 2.3653
C -0.6092 -1.1397 -0.9284
C 1.8056 -0.4867 0.4644
H 2.1045 -1.3263 -1.4936
C -2.8686 -0.7215 -1.3414
H 0.0664 -2.6797 0.3476
C -0.1473 2.7255 0.3002
H 0.3104 -3.0148 -1.3703
H 2.7830 -0.0049 0.4781
SMILES: CO[C@@H]1CCC[C@H](N(C)C)O1

27
C8H15NO3
C 0.8643 -0.8556 1.2201
H 2.4304 1.4164 0.7629
C 1.1487 0.3316 2.1327
C -1.3064 -2.5094 -0.5241
O -1.8721 -2.6265 0.5506
H -1.1436 3.5253 -0.8726
H 0.5037 -1.7179 1.7801
O 0.2295 0.6554 -0.5511
H 0.0100 -1.4021 -1.6632
H 0.1313 4.1536 -1.9400
C -1.5109 -3.4885 -1.6525
C -0.2375 3.2704 -1.4287
H -2.5745 -3.5429 -1.8711
H 0.2652 0.5370 2.7434
H 1.9606 0.1022 2.8211
C 1.4918 1.5627 1.2994
H -0.4690 2.4934 -2.1552
H 1.5905 2.4520 1.9207
H -0.5516 2.0213 0.7557
H -1.1342 -0.2500 0.7185
O 0.7890 2.8553 -0.5433
N -0.4486 -1.4899 -0.7746
C 0.4149 1.8052 0.2687
C -0.1913 -0.4646 0.2020
H -1.1876 -4.4727 -1.3215
H 1.7669 -1.1453 0.6776
H -0.9695 -3.2165 -2.5556
SMILES: CO[C@@H]1CCC[C@H](NC(C)=O)O1

24
C7H14O3
H 2.5531 1.5112 0.9211
H 0.5433 0.5473 -3.2025
H -0.8797 0.1683 2.6253
H 3.5208 0.3552 1.8623
C 2.7206 0.4514 1.1352
O -0.7417 0.6715 -1.5824
H 0.3148 1.1092 0.6805
H -1.6550 -2.1848 -0.2470
H 2.9973 -0.0616 0.2149
C 0.3411 1.1829 -2.3357
C 0.4283 0.0496 0.9517
H -2.6093 -0.9994 -1.1444
C -1.7774 -1.1201 -0.4519
H -0.5721 -1.4663 2.0303
O 0.5978 -0.6984 -0.2523
C -2.0176 -0.3642 0.8491
O 1.5670 -0.1273 1.7175
H -2.8757 -0.7811 1.3750
C -0.7718 -0.4374 1.7261
H 1.2479 1.2513 -1.7329
H -0.2243 -1.2738 -1.9652
H 0.0521 2.1731 -2.6740
H -2.2502 0.6778 0.6236
C -0.5094 -0.6344 -1.1243
SMILES: CO[C@@H]1CCC[C@@H](OC)O1

24
C7H14O3
H -1.4896 -1.2517 -1.6033
H 0.5152 -2.6122 0.2683
O -0.7030 0.7726 2.1300
C 0.2890 -0.2200 -1.1296
H 1.1050 1.7224 2.4808
H 0.9811 2.0932 -3.2845
H -0.0171 -2.1061 -2.0788
H -0.0076 2.5825 1.3904
C -0.1915 -0.0783 1.1690
C 1.0119 1.6772 -2.2827
O -0.2775 0.5649 -0.0925
H -0.3611 2.4896 3.1311
C -0.4775 -1.5115 -1.2905
H 0.6145 2.3998 -1.5716
H -1.1214 -3.1531 -0.0400
H 2.0474 1.4437 -2.0185
C -0.9895 -1.3609 1.1615
C -0.4958 -2.2651 0.0360
H -2.0358 -1.0917 1.0120
C 0.0559 1.9592 2.2810
H 0.8748 -0.2839 1.3736
H -0.8957 -1.8474 2.1317
O 0.2254 0.4992 -2.3076
H 1.3428 -0.4225 -0.8657
SMILES: CO[C@H]1CCC[C@@H](OC)O1

24
C7H14O2S
H 0.6514 1.0468 -0.5591
H 2.9122 0.9651 -0.1547
O 0.2174 -0.5455 0.6577
H -0.6458 2.6872 0.7625
H -2.4207 -0.6170 1.2687
C 2.7053 0.6832 0.8818
C 0.9266 -2.0613 -1.9037
C -0.8566 -1.0794 -0.0849
S -0.5700 -1.0605 -1.8880
H -2.9321 1.6370 0.4239
H 1.2124 -2.1998 -2.9432
H -0.8988 -2.1272 0.2093
H 1.7291 -1.5584 -1.3704
H -0.9833 1.4465 1.9744
H -1.8754 1.3994 -0.9561
H 0.7370 -3.0333 -1.4522
C -0.8243 1.6225 0.9091
C -2.1656 -0.3712 0.2358
C -2.0203 1.1398 0.0949
O 1.4687 1.2268 1.3082
H 2.7075 -0.4029 0.9676
H 3.4707 1.1016 1.5276
C 0.4108 0.8593 0.4971
H -2.9563 -0.7587 -0.4064
SMILES: CO[C@@H]1CCC[C@@H](SC)O1

24
C7H14O2S
S -1.0487 -2.3648 -0.9550
H 0.6975 -0.6650 -2.4348
C -2.0560 -2.4426 0.5350
H -1.8491 3.0103 1.8162
C 1.1910 -0.9235 -1.4959
O -0.4591 2.2374 0.5751
C 1.3613 1.4515 -0.7026
H 0.5829 -1.4406 0.5079
H -2.5453 -1.4889 0.7108
H -0.9265 1.6571 2.5087
C 0.2935 1.1115 0.3093
H 0.7451 0.7253 1.2407
H 0.8598 1.8684 -1.5770
H 2.0174 2.2157 -0.2873
H 1.7292 -1.8601 -1.6408
H 2.8550 0.4069 -1.8650
H 2.7194 -0.1405 -0.2055
C 2.1404 0.1932 -1.0712
H -1.4487 -2.7186 1.3950
C 0.1211 -1.1106 -0.4332
H -2.8068 -3.2111 0.3701
H -2.1893 1.3450 1.2940
O -0.5728 0.1041 -0.2006
C -1.4112 2.0400 1.6059
SMILES: CO[C@@H]1CCC[C@H](SC)O1